**Calculated conformers of CC#C/C=N/C(=O)Cc1ccc(OC)cc1 (isolated molecules, atoms numbered as in the SMILES, hydrogens last, ±0.4 kJ/mol)**

{"conformer": "1", "shape": "C4-N5-C6-O7 57°; N5-C6-C8-C9 70°; C6-C8-C9-C10 -94°; C11-C12-O13-C14 -179°", "delta_e_kj_per_mol": 0.00}
{"conformer": "2", "shape": "C4-N5-C6-O7 -57°; N5-C6-C8-C9 -70°; C6-C8-C9-C10 101°; C11-C12-O13-C14 0°", "delta_e_kj_per_mol": 0.06}
{"conformer": "3", "shape": "C4-N5-C6-O7 54°; N5-C6-C8-C9 70°; C6-C8-C9-C10 -99°; C11-C12-O13-C14 0°", "delta_e_kj_per_mol": 0.09}
{"conformer": "4", "shape": "C4-N5-C6-O7 -53°; N5-C6-C8-C9 -65°; C6-C8-C9-C10 -84°; C11-C12-O13-C14 0°", "delta_e_kj_per_mol": 0.11}
{"conformer": "5", "shape": "C4-N5-C6-O7 -53°; N5-C6-C8-C9 -69°; C6-C8-C9-C10 -83°; C11-C12-O13-C14 180°", "delta_e_kj_per_mol": 0.12}